Computed tautomers (isolated molecules, 298.15 K, from a machine-learned potential, ±0.2 kcal/mol)

tautomer A	tautomer B	ΔH (A to B) (kcal/mol)	ΔG (A to B) (kcal/mol)
CC(=O)CF	C=C(O)CF	11.4	12.2
CC(O)=CF	C=C(O)CF	2.3	2.3
CC(=O)CO	C=C(O)CO	13.6	14.4
CC(O)=CO	C=C(O)CO	3.6	4.0
CC(O)C=O	C=C(O)CO	9.3	9.4
C=C(O)COC(=C)O	C=C(O)COC(C)=O	-28.3	-28.2
CC(=O)OC=C(C)O	C=C(O)COC(C)=O	0.8	1.7
C=C(O)OCC(C)=O	C=C(O)COC(C)=O	-16.5	-16.2
C=C(O)OC=C(C)O	C=C(O)COC(C)=O	-24.7	-24.6
CC(O)C=S	C=C(O)CS	-2.6	-2.6
CC(O)=CS	C=C(O)CS	5.4	5.5
CC(=O)CS	C=C(O)CS	10.6	11.6